Enthalpies of isomers, computed (gas phase, 298.15 K, from a machine-learned potential, ±0.01 eV):

C8H9NO2S:

isomer,ΔH relative to the lowest isomer listed (eV)
C#CC[C@H]1C(=O)NC(=O)[C@@H]1SC,0.000
C#CC[C@H]1C(=O)NC(=O)[C@H]1SC,0.069

C9H8ClNO:

isomer,ΔH relative to the lowest isomer listed (eV)
Cl/C=C\C=N\Oc1ccccc1,0.000
Cl/C=C/C=N/Oc1ccccc1,0.011
Cl/C=C\C=N/Oc1ccccc1,0.036
Cl/C=C/C=N\Oc1ccccc1,0.040

C6H11BO3:

isomer,ΔH relative to the lowest isomer listed (eV)
CO/C(=C/B(O)O)C1CC1,0.000
CO/C(=C\B(O)O)C1CC1,0.064